Geometry, calculated (gas phase, Å, at the energy minimum)

**CCO[C@H]1[C@H]([C@@H](O)C#N)CCC[C@H]1Oc1ccncn1, C14H19N3O3**

Rotational constants (GHz): 0.543, 0.230, 0.203

39
CCO[C@H]1[C@H]([C@@H](O)C#N)CCC[C@H]1Oc1ccncn1 C14H19N3O3
C -0.79 1.67 0.47
O 1.10 0.53 -0.45
C -1.65 1.81 1.74
H 2.02 -3.93 -1.31
C -1.34 -2.41 -1.87
C 3.12 -0.05 -1.55
H 4.14 -0.41 -1.41
C -1.24 4.06 0.00
C -1.12 -0.55 2.40
N 0.40 -3.89 -2.57
H 0.83 2.13 -1.30
C -0.24 -0.69 1.16
H -2.80 0.60 3.09
H -2.45 2.53 1.56
H 2.39 -0.93 0.27
H 2.59 -0.75 -2.20
H 0.95 1.03 1.54
H -1.36 -3.64 -3.62
H 2.95 0.75 0.45
C -2.22 0.48 2.18
O -1.07 -1.20 0.10
H -2.91 0.11 1.41
H -1.42 1.31 -0.35
N -2.07 4.87 0.02
O 0.38 2.98 -1.25
H -0.48 -0.24 3.23
H 3.17 0.92 -2.04
C -0.81 -3.33 -2.74
C 0.32 0.66 0.73
C 1.05 -3.50 -1.48
H -1.53 -1.53 2.65
H -1.03 2.23 2.54
N 0.64 -2.61 -0.56
C 2.43 0.05 -0.21
C -0.20 3.02 0.03
H 0.54 3.34 0.78
C -0.55 -2.08 -0.77
H -2.31 -1.96 -2.02
H 0.57 -1.40 1.34

**CP(C)C1=C[C@H]1c1ccc(Cl)cc1, C11H12ClP**

Rotational constants (GHz): 1.403, 0.276, 0.260

25
CP(C)C1=C[C@H]1c1ccc(Cl)cc1 C11H12ClP
P -1.59 0.57 2.23
H -3.38 0.38 0.62
C 1.41 1.14 -2.88
H -1.44 -1.16 3.93
H 1.58 1.89 -3.64
C 0.94 -1.15 -2.29
H -1.62 -1.89 2.32
C 1.20 0.51 -0.54
Cl 1.13 -0.60 -4.93
C 1.16 -0.17 -3.25
H 2.02 -0.73 2.52
C 1.20 0.91 0.89
C 0.13 0.36 1.82
H -3.01 -1.16 3.14
C 0.96 -0.80 -0.94
H -1.96 1.16 -0.09
H 1.62 2.50 -1.24
H 1.56 1.92 1.06
C 1.34 -0.09 1.99
H -2.00 -0.61 0.10
H 0.76 -2.17 -2.60
C 1.43 1.48 -1.53
H 0.79 -1.56 -0.20
C -1.94 -1.08 2.97
C -2.30 0.34 0.55

**C=CCCC(=N)c1ccc(Cl)cc1, C11H12ClN**

Rotational constants (GHz): 1.404, 0.342, 0.330

25
C=CCCC(=N)c1ccc(Cl)cc1 C11H12ClN
H -1.03 1.65 -0.04
C -0.82 1.76 -1.10
H -2.24 -1.34 2.68
C 1.36 2.65 -0.27
H -0.74 0.53 -2.88
C -0.02 -1.05 0.12
C 1.09 -1.63 0.75
H 1.87 -2.53 2.54
Cl -0.30 -2.55 4.36
H -1.60 2.41 -1.52
C 0.52 2.40 -1.28
H 2.01 -1.71 0.19
C -0.19 -1.98 2.74
N 1.09 -1.02 -1.98
C 1.01 -2.09 2.05
H 1.08 -0.61 -2.91
C -1.21 -0.95 0.83
C 0.11 -0.58 -1.29
H -1.92 -0.00 -1.69
H 1.10 2.42 0.75
H 0.82 2.64 -2.29
C -0.91 0.40 -1.81
H -2.09 -0.52 0.37
H 2.33 3.10 -0.45
C -1.31 -1.41 2.14

**CC(=O)O/C=N/Cc1ccc(Cl)cc1, C10H10ClNO2**

Rotational constants (GHz): 1.789, 0.184, 0.178

24
CC(=O)O/C=N/Cc1ccc(Cl)cc1 C10H10ClNO2
C 2.32 -2.10 -1.49
C 0.78 -2.66 0.76
H 1.42 0.03 2.05
H 2.91 -1.90 -2.37
H -0.23 -0.58 1.95
H -1.90 4.98 -0.47
H 1.00 -4.73 0.20
O -3.26 2.55 0.94
O -1.19 2.55 0.02
C -2.66 4.23 -0.68
N 0.31 0.97 0.59
H -1.65 1.02 1.35
H -3.65 4.64 -0.50
C 2.01 -3.42 -1.16
C 0.62 -0.23 1.35
H -2.56 3.94 -1.72
Cl 2.58 -4.71 -2.16
H 0.18 -2.89 1.63
C 1.09 -1.34 0.45
H 2.08 -0.05 -0.94
C -2.46 3.04 0.19
C 1.24 -3.71 -0.04
C 1.86 -1.07 -0.68
C -0.85 1.42 0.73